Enthalpies of isomers (calculated, gas phase, 298.15 K)

C6H13F2N3OS (±1 kJ/mol)

isomer: enthalpy above the lowest of these (kJ/mol)
C[C@@]1(C(F)F)CSCN[C@@]1(N)NO: 1
C[C@@]1(C(F)F)CSCN[C@]1(N)NO: 0

C6H8N2 (±0.8 kJ/mol)

C=CCN/C=C\C#N: 0
C=CCN/C=C/C#N: 5

C7H7NO3 (±0.9 kJ/mol)

C#CC[C@@H]1C(=O)NC(=O)[C@@H]1O: 5
C#CC[C@@H]1C(=O)NC(=O)[C@H]1O: 0

C7H7N3OS (±2 kJ/mol)

N#CCNC(=S)Nc1ccco1: 124
O=CNC(=S)Nc1ccncc1: 0
N#CCNC(=O)Nc1cccs1: 34

C15H20N2O (±1.2 kJ/mol)

NC(=O)[C@@H]1CC[C@@H]2CCc3ccccc3CN[C@H]21: 0
NC(=O)[C@@H]1CC[C@H]2CCc3ccccc3CN[C@@H]21: 2
NC(=O)[C@@H]1CC[C@H]2CCc3ccccc3CN[C@H]21: 10
NC(=O)[C@@H]1CC[C@@H]2CCc3ccccc3CN[C@@H]21: 23

C8H11N3O2S2 (±3 kJ/mol)

CCOCNc1nc(O)nc2c1SCS2: 0
O=S(=O)(Nc1ccnnc1)[C@@H]1CCCS1: 148

C9H8N2O2S (±1 kJ/mol)

O=C1NC(=O)[C@@H](c2ccncc2)[C@@H]1S: 0
O=C1NC(=O)[C@@H](c2ccncc2)[C@H]1S: 3

C13H15BrN4O3S2 (±1.4 kJ/mol)

C#C[C@@H]1[C@@H](N(C)C)COC[C@]1(Br)S(=O)(=O)N(C#C)c1nncs1: 17
C#C[C@@H]1[C@H](N(C)C)COC[C@@]1(Br)S(=O)(=O)N(C#C)c1nncs1: 0
C#C[C@@H]1[C@@H](N(C)C)COC[C@@]1(Br)S(=O)(=O)N(C#C)c1nncs1: 0
C#C[C@@H]1[C@H](N(C)C)COC[C@]1(Br)S(=O)(=O)N(C#C)c1nncs1: 3